# Conformers (computed, gas phase, atoms numbered as in the SMILES, hydrogens last, ±0.1 kcal/mol)

## CS[C@]1(CN)CCO[C@H]2[C@@H](C)CC[C@](C)(O)[C@@H]21

| conformer | shape | ΔE (kcal/mol) |
| --- | --- | --- |
| 1 | C1-S2-C3-C4 46°; S2-C3-C4-N5 171°; C3-C4-N5-H23 -64°; C13-C14-O16-H41 171°; S2 on C3 axial; C4 on C3 equatorial; C10 on C9 equatorial; C14 on C17 equatorial; O8 on C9 equatorial; C11 on C10 axial; C15 on C14 equatorial; O16 on C14 axial; C3 on C17 equatorial | 0.00 |
| 2 | C1-S2-C3-C4 -34°; S2-C3-C4-N5 -179°; C3-C4-N5-H23 151°; C13-C14-O16-H41 -138°; S2 on C3 axial; C4 on C3 equatorial; C10 on C9 equatorial; C14 on C17 equatorial; O8 on C9 equatorial; C11 on C10 axial; C15 on C14 equatorial; O16 on C14 axial; C3 on C17 equatorial | 1.44 |
| 3 | C1-S2-C3-C4 -35°; S2-C3-C4-N5 -65°; C3-C4-N5-H23 57°; C13-C14-O16-H41 -140°; S2 on C3 axial; C4 on C3 equatorial; C10 on C9 equatorial; C14 on C17 equatorial; O8 on C9 equatorial; C11 on C10 axial; C15 on C14 equatorial; O16 on C14 axial; C3 on C17 equatorial | 1.64 |
| 4 | C1-S2-C3-C4 81°; S2-C3-C4-N5 46°; C3-C4-N5-H23 -70°; C13-C14-O16-H41 174°; hydrogen bond O16-H···N5 1.81 Å | 2.19 |
| 5 | C1-S2-C3-C4 -38°; S2-C3-C4-N5 -62°; C3-C4-N5-H23 178°; C13-C14-O16-H41 169° | 4.51 |

## CS[C@]1(CN)CCc2nnsc2O[C@@H]1N

| conformer | shape | ΔE (kcal/mol) |
| --- | --- | --- |
| 1 | C1-S2-C3-C4 47°; S2-C3-C4-N5 57°; C3-C4-N5-H21 -64°; O13-C14-N15-H28 61° | 0.00 |
| 2 | C1-S2-C3-C4 -175°; S2-C3-C4-N5 -65°; C3-C4-N5-H21 150°; O13-C14-N15-H28 -74° | 0.40 |
| 3 | C1-S2-C3-C4 -168°; S2-C3-C4-N5 171°; C3-C4-N5-H21 154°; O13-C14-N15-H28 -71° | 0.50 |
| 4 | C1-S2-C3-C4 55°; S2-C3-C4-N5 49°; C3-C4-N5-H21 -59°; O13-C14-N15-H28 -69° | 0.51 |
| 5 | C1-S2-C3-C4 -76°; S2-C3-C4-N5 -58°; C3-C4-N5-H21 -70°; O13-C14-N15-H28 52° | 0.58 |

## CS[C@]1(CN)CS1

| conformer | shape | ΔE (kcal/mol) |
| --- | --- | --- |
| 1 | C1-S2-C3-C4 -75°; S2-C3-C4-N5 -59°; C3-C4-N5-H13 -62° | 0.00 |
| 2 | C1-S2-C3-C4 -76°; S2-C3-C4-N5 -179°; C3-C4-N5-H13 -50° | 0.72 |
| 3 | C1-S2-C3-C4 -82°; S2-C3-C4-N5 69°; C3-C4-N5-H13 70° | 1.02 |
| 4 | C1-S2-C3-C4 68°; S2-C3-C4-N5 -178°; C3-C4-N5-H13 174° | 1.67 |